# Binding of pairs of molecules (computed, isolated molecules, best geometry found, against the relaxed molecules far apart, machine-learned potential, ±0.4 kJ/mol)

pair: binding energy (kJ/mol); closest contact
CCC(C)=N with CC: 10.0; H···H 2.51 Å
S with COC=O: 13.7; H···O 2.24 Å
C=NCCO with Nc1ccccc1: 27.9; N···H 2.10 Å
O=C(S)CF with O=c1cc[nH]c(=O)[nH]1: 41.4; O···H 1.88 Å